**Bond strengths (calculated, gas phase, 298.15 K, some bonds left out, from a machine-learned potential, ±0.5 kcal/mol)**

CS(=O)(=O)CNC(=O)C(N)CO:

bond,radicals formed,bond dissociation enthalpy (kcal/mol)
C-S,[CH3] (methyl radical) + NC(CO)C(=O)NC[S](=O)=O,71.8
C-S,C[S](=O)=O + [CH2]NC(=O)C(N)CO,66.2
C-N,[CH2]S(C)(=O)=O + [NH]C(=O)C(N)CO,103.4
C-N,CS(=O)(=O)C[NH] + NC([C]=O)CO,102.0
C-C,CS(=O)(=O)CN[C]=O + N[CH]CO,87.6
C-N,CS(=O)(=O)CNC(=O)[CH]CO + [NH2] (amino radical),85.8
C-C,CS(=O)(=O)CNC(=O)[CH]N + [CH2]O,77.2
C-O,[CH2]C(N)C(=O)NCS(C)(=O)=O + [OH] (hydroxyl radical),98.0
C-H,[CH2]S(=O)(=O)CNC(=O)C(N)CO + [H] (hydrogen atom),104.4
C-H,CS(=O)(=O)[CH]NC(=O)C(N)CO + [H] (hydrogen atom),94.4
N-H,CS(=O)(=O)C[N]C(=O)C(N)CO + [H] (hydrogen atom),111.9
C-H,CS(=O)(=O)CNC(=O)[C](N)CO + [H] (hydrogen atom),88.1
N-H,CS(=O)(=O)CNC(=O)C([NH])CO + [H] (hydrogen atom),102.5
C-H,CS(=O)(=O)CNC(=O)C(N)[CH]O + [H] (hydrogen atom),94.4
O-H,CS(=O)(=O)CNC(=O)C(N)C[O] + [H] (hydrogen atom),108.6

CN(C)[SiH2]OCCF:

bond,radicals formed,bond dissociation enthalpy (kcal/mol)
C-N,[CH3] (methyl radical) + C[N][SiH2]OCCF,87.6
N-Si,C[N]C + FCCO[SiH2],99.7
O-Si,CN(C)[SiH2] + [O]CCF,118.4
C-O,CN(C)[SiH2][O] + [CH2]CF,93.8
C-C,[CH2]O[SiH2]N(C)C + [CH2]F,89.7
C-F,[CH2]CO[SiH2]N(C)C + [F] (fluorine atom),113.6
C-H,[CH2]N(C)[SiH2]OCCF + [H] (hydrogen atom),93.2
Si-H,CN(C)[SiH]OCCF + [H] (hydrogen atom),94.3
C-H,CN(C)[SiH2]O[CH]CF + [H] (hydrogen atom),95.2
C-H,CN(C)[SiH2]OC[CH]F + [H] (hydrogen atom),101.2

C=CC=C=Cc1ccc(N)cc1:

bond,radicals formed,bond dissociation enthalpy (kcal/mol)
C-C,[CH]=C (vinyl radical) + [CH]=C=Cc1ccc(N)cc1,87.0
C-C,[CH]=C=CC=C + Nc1cc[c]cc1,90.1
C-N,C=CC=C=Cc1cc[c]cc1 + [NH2] (amino radical),104.4
C-H,[CH]=CC=C=Cc1ccc(N)cc1 + [H] (hydrogen atom),111.9
C-H,C=[C]C=C=Cc1ccc(N)cc1 + [H] (hydrogen atom),104.8
C-H,C=C[C]=C=Cc1ccc(N)cc1 + [H] (hydrogen atom),80.3
C-H,C=CC=C=[C]c1ccc(N)cc1 + [H] (hydrogen atom),80.2
C-H,C=CC=C=Cc1[c]cc(N)cc1 + [H] (hydrogen atom),112.8
C-H,C=CC=C=Cc1c[c]c(N)cc1 + [H] (hydrogen atom),113.0
N-H,C=CC=C=Cc1ccc([NH])cc1 + [H] (hydrogen atom),88.8

CC(C)CC(O)=COc1ccccc1:

bond,radicals formed,bond dissociation enthalpy (kcal/mol)
C-C,[CH3] (methyl radical) + C[CH]CC(O)=COc1ccccc1,89.7
C-C,C[CH]C (isopropyl radical) + [CH2]C(O)=COc1ccccc1,74.9
C-C,[CH2]C(C)C + O[C]=COc1ccccc1,108.3
C-O,CC(C)C[C]=COc1ccccc1 + [OH] (hydroxyl radical),112.3
C-O,[CH]=C(O)CC(C)C + [O]c1ccccc1 (phenoxy radical),81.3
C-O,CC(C)CC(O)=C[O] + [c]1ccccc1 (phenyl radical),66.5
C-H,[CH2]C(C)CC(O)=COc1ccccc1 + [H] (hydrogen atom),101.9
C-H,C[C](C)CC(O)=COc1ccccc1 + [H] (hydrogen atom),97.9
C-H,CC(C)[CH]C(O)=COc1ccccc1 + [H] (hydrogen atom),88.2
O-H,CC(C)CC([O])=COc1ccccc1 + [H] (hydrogen atom),79.7
C-H,CC(C)CC(O)=[C]Oc1ccccc1 + [H] (hydrogen atom),112.3
C-H,CC(C)CC(O)=COc1[c]cccc1 + [H] (hydrogen atom),113.5
C-H,CC(C)CC(O)=COc1c[c]ccc1 + [H] (hydrogen atom),112.5
C-H,CC(C)CC(O)=COc1cc[c]cc1 + [H] (hydrogen atom),113.6

O=C(O)C=C=CCc1cccs1:

bond,radicals formed,bond dissociation enthalpy (kcal/mol)
C-O,O=[C]C=C=CCc1cccs1 + [OH] (hydroxyl radical),108.7
C-C,O=[C]O + [CH]=C=CCc1cccs1,83.0
C-C,[CH]=C=CC(=O)O + [CH2]c1cccs1,64.2
C-C,[CH2]C=C=CC(=O)O + [c]1cccs1,95.5
C-H,O=C(O)[C]=C=CCc1cccs1 + [H] (hydrogen atom),93.7
C-H,O=C(O)C=C=[C]Cc1cccs1 + [H] (hydrogen atom),86.9
C-H,O=C(O)C=C=C[CH]c1cccs1 + [H] (hydrogen atom),78.7
C-H,O=C(O)C=C=CCc1[c]ccs1 + [H] (hydrogen atom),115.6
C-H,O=C(O)C=C=CCc1c[c]cs1 + [H] (hydrogen atom),115.2
C-H,O=C(O)C=C=CCc1cc[c]s1 + [H] (hydrogen atom),117.7

CS(=O)(=O)C(CO)NC(=O)c1ccccc1:

bond,radicals formed,bond dissociation enthalpy (kcal/mol)
C-S,[CH3] (methyl radical) + O=C(NC(CO)[S](=O)=O)c1ccccc1,71.4
C-S,C[S](=O)=O + O=C(N[CH]CO)c1ccccc1,68.2
C-C,CS(=O)(=O)[CH]NC(=O)c1ccccc1 + [CH2]O,83.9
C-O,[CH2]C(NC(=O)c1ccccc1)S(C)(=O)=O + [OH] (hydroxyl radical),98.0
C-N,CS(=O)(=O)[CH]CO + [NH]C(=O)c1ccccc1,99.1
C-N,CS(=O)(=O)C([NH])CO + O=[C]c1ccccc1,99.2
C-C,CS(=O)(=O)C(CO)N[C]=O + [c]1ccccc1 (phenyl radical),103.6
C-H,[CH2]S(=O)(=O)C(CO)NC(=O)c1ccccc1 + [H] (hydrogen atom),106.9
C-H,CS(=O)(=O)[C](CO)NC(=O)c1ccccc1 + [H] (hydrogen atom),92.4
C-H,CS(=O)(=O)C([CH]O)NC(=O)c1ccccc1 + [H] (hydrogen atom),96.7
O-H,CS(=O)(=O)C(C[O])NC(=O)c1ccccc1 + [H] (hydrogen atom),109.4
N-H,CS(=O)(=O)C(CO)[N]C(=O)c1ccccc1 + [H] (hydrogen atom),110.8
C-H,CS(=O)(=O)C(CO)NC(=O)c1[c]cccc1 + [H] (hydrogen atom),113.5
C-H,CS(=O)(=O)C(CO)NC(=O)c1c[c]ccc1 + [H] (hydrogen atom),113.2
C-H,CS(=O)(=O)C(CO)NC(=O)c1cc[c]cc1 + [H] (hydrogen atom),115.5

COc1ccc(COC(=S)CC(N)=O)cc1:

bond,radicals formed,bond dissociation enthalpy (kcal/mol)
C-O,[CH3] (methyl radical) + NC(=O)CC(=S)OCc1ccc([O])cc1,65.1
C-O,C[O] (methoxy radical) + NC(=O)CC(=S)OCc1cc[c]cc1,102.3
C-C,COc1cc[c]cc1 + [CH2]OC(=S)CC(N)=O,103.9
C-O,[CH2]c1ccc(OC)cc1 + NC(=O)CC([O])=S,52.0
C-O,COc1ccc(C[O])cc1 + NC(=O)C[C]=S,96.2
C-C,COc1ccc(CO[C]=S)cc1 + [CH2]C(N)=O,85.7
C-C,[CH2]C(=S)OCc1ccc(OC)cc1 + N[C]=O,77.0
C-N,COc1ccc(COC(=S)C[C]=O)cc1 + [NH2] (amino radical),99.8
C-H,[CH2]Oc1ccc(COC(=S)CC(N)=O)cc1 + [H] (hydrogen atom),97.8
C-H,COc1[c]cc(COC(=S)CC(N)=O)cc1 + [H] (hydrogen atom),112.9
C-H,COc1c[c]c(COC(=S)CC(N)=O)cc1 + [H] (hydrogen atom),113.2
C-H,COc1ccc([CH]OC(=S)CC(N)=O)cc1 + [H] (hydrogen atom),86.7
C-H,COc1ccc(COC(=S)[CH]C(N)=O)cc1 + [H] (hydrogen atom),87.9
N-H,COc1ccc(COC(=S)CC([NH])=O)cc1 + [H] (hydrogen atom),114.1

CSC=CCN(C)C:

bond,radicals formed,bond dissociation enthalpy (kcal/mol)
C-S,[CH3] (methyl radical) + CN(C)CC=C[S],66.8
C-S,C[S] + [CH]=CCN(C)C,85.5
C-C,[CH]=CSC + [CH2]N(C)C,93.5
C-N,[CH2]C=CSC + C[N]C,62.1
C-N,C[N]CC=CSC + [CH3] (methyl radical),79.0
C-H,[CH2]SC=CCN(C)C + [H] (hydrogen atom),93.8
C-H,CS[C]=CCN(C)C + [H] (hydrogen atom),103.2
C-H,CSC=[C]CN(C)C + [H] (hydrogen atom),108.5
C-H,CSC=C[CH]N(C)C + [H] (hydrogen atom),77.8
C-H,[CH2]N(C)CC=CSC + [H] (hydrogen atom),92.7